**Bond strengths of C[Si](C)(C)C=CO[Si](C)(C)C (computed, isolated molecules, 298.15 K, machine-learned potential, ±0.5 kcal/mol)**

{"bond": "C-O", "radicals_formed": "[CH]=C[Si](C)(C)C + C[Si](C)(C)[O]", "bond_dissociation_enthalpy_kcal_per_mol": 109.4}
{"bond": "C-Si", "radicals_formed": "C[Si](C)C + [CH]=CO[Si](C)(C)C", "bond_dissociation_enthalpy_kcal_per_mol": 105.2}
{"bond": "C-H", "radicals_formed": "C[Si](C)(C)[C]=CO[Si](C)(C)C + hydrogen atom, [H]", "bond_dissociation_enthalpy_kcal_per_mol": 103.8}
{"bond": "C-H", "radicals_formed": "C[Si](C)(C)C=[C]O[Si](C)(C)C + hydrogen atom, [H]", "bond_dissociation_enthalpy_kcal_per_mol": 103.7}
{"bond": "C-H", "radicals_formed": "[CH2][Si](C)(C)C=CO[Si](C)(C)C + hydrogen atom, [H]", "bond_dissociation_enthalpy_kcal_per_mol": 101.3}
{"bond": "C-H", "radicals_formed": "[CH2][Si](C)(C)OC=C[Si](C)(C)C + hydrogen atom, [H]", "bond_dissociation_enthalpy_kcal_per_mol": 101.1}
{"bond": "O-Si", "radicals_formed": "C[Si](C)(C)C=C[O] + C[Si](C)C", "bond_dissociation_enthalpy_kcal_per_mol": 99.3}
{"bond": "C-Si", "radicals_formed": "C[Si](C)OC=C[Si](C)(C)C + methyl radical, [CH3]", "bond_dissociation_enthalpy_kcal_per_mol": 94.0}
{"bond": "C-Si", "radicals_formed": "methyl radical, [CH3] + C[Si](C)C=CO[Si](C)(C)C", "bond_dissociation_enthalpy_kcal_per_mol": 91.4}